A relaxed molecule, calculated positions (Å). Atoms in no particular order

32
C10H18O3Si
C 1.702 0.314 2.540
H -1.665 1.526 -3.721
H 2.999 -0.291 -1.042
C -1.222 0.939 -1.090
H -2.146 -0.179 -4.253
H -1.948 1.614 0.806
C -2.348 1.131 -0.088
H 4.581 -0.869 1.545
H 1.681 -0.095 3.552
H 1.108 -3.198 0.712
C 0.875 -2.397 1.415
O -3.286 2.869 -1.466
O -4.619 1.768 -0.044
H 4.109 -2.439 0.896
H -0.127 -2.031 1.188
H 0.723 0.743 2.326
C -1.632 0.051 -2.223
H -5.245 2.404 -0.415
H 2.436 1.120 2.517
H 1.030 0.686 -2.004
C 3.838 -1.665 1.615
C -3.434 2.015 -0.631
H 3.909 -2.098 2.613
C 1.035 0.269 -1.003
H -2.766 0.174 0.220
H 0.863 -2.824 2.420
Si 2.119 -1.009 1.288
O -0.154 0.355 -0.340
H -0.914 1.914 -1.473
C 2.105 -0.289 -0.430
H -1.792 -0.991 -1.965
C -1.819 0.486 -3.467

Bonds of each atom but hydrogen, with their lengths:
C1: H9 1.092, H16 1.090, H19 1.090, Si27 1.869
C4: C7 1.519, C17 1.497, O28 1.430, H29 1.092
C7: C4 1.519, H6 1.092, C22 1.502, H25 1.089
C11: H10 1.091, H15 1.091, H26 1.092, Si27 1.868
O12: C22 1.204
O13: H18 0.966, C22 1.345
C17: C4 1.497, H31 1.085, C32 1.331
C21: H8 1.091, H14 1.091, H23 1.090, Si27 1.869
C22: C7 1.502, O12 1.204, O13 1.345
C24: H20 1.084, O28 1.364, C30 1.336
Si27: C1 1.869, C11 1.868, C21 1.869, C30 1.863
O28: C4 1.430, C24 1.364
C30: H3 1.083, C24 1.336, Si27 1.863
C32: H2 1.082, H5 1.080, C17 1.331

Double bonds: O12=C22, C17=C32, C24=C30

SMILES: C=C[C@@H](CC(=O)O)O/C=C\[Si](C)(C)C

Atoms in the order of the SMILES: C32, C17, C4, C7, C22, O12, O13, O28, C24, C30, Si27, C21, C11, C1